Conformers, computed (gas phase, atoms numbered as in the SMILES, hydrogens last, ±0.1 kcal/mol)

**CN(C)[C@@]1(NNC=O)CCCN1**

{"conformer": "1", "shape": "C1-N2-C4-N5 -62°; N2-C4-N5-N6 -171°; C4-N5-N6-C7 -109°; N5-N6-C7-O8 166°", "energy_above_the_lowest_kcal_per_mol": 0.00}
{"conformer": "2", "shape": "C1-N2-C4-N5 -65°; N2-C4-N5-N6 -70°; C4-N5-N6-C7 -107°; N5-N6-C7-O8 6°", "energy_above_the_lowest_kcal_per_mol": 0.82}
{"conformer": "3", "shape": "C1-N2-C4-N5 63°; N2-C4-N5-N6 67°; C4-N5-N6-C7 113°; N5-N6-C7-O8 -4°; hydrogen bond N5-H···O8 2.22 Å", "energy_above_the_lowest_kcal_per_mol": 0.90}
{"conformer": "4", "shape": "C1-N2-C4-N5 -61°; N2-C4-N5-N6 -171°; C4-N5-N6-C7 93°; N5-N6-C7-O8 -11°; hydrogen bond N12-H···O8 2.18 Å", "energy_above_the_lowest_kcal_per_mol": 1.10}
{"conformer": "5", "shape": "C1-N2-C4-N5 -62°; N2-C4-N5-N6 -51°; C4-N5-N6-C7 -113°; N5-N6-C7-O8 168°", "energy_above_the_lowest_kcal_per_mol": 1.11}

**CN(C)[C@@]1(NO)CC[C@@H]2CC[C@@H]2[C@@H]1C(=O)[C@H]1CC[C@@H](C#N)CC1**

{"conformer": "1", "shape": "C1-N2-C4-N5 -170°; N2-C4-N5-O6 97°; C4-N5-O6-H31 -122°; C12-C13-C14-O15 -34°; C13-C14-C16-C17 -24°", "energy_above_the_lowest_kcal_per_mol": 0.00}
{"conformer": "2", "shape": "C1-N2-C4-N5 -170°; N2-C4-N5-O6 96°; C4-N5-O6-H31 -126°; C12-C13-C14-O15 -53°; C13-C14-C16-C17 58°; hydrogen bond N5-H···O15 2.10 Å", "energy_above_the_lowest_kcal_per_mol": 1.53}
{"conformer": "3", "shape": "C1-N2-C4-N5 -38°; N2-C4-N5-O6 72°; C4-N5-O6-H31 123°; C12-C13-C14-O15 -95°; C13-C14-C16-C17 92°; hydrogen bond N5-H···O15 2.09 Å", "energy_above_the_lowest_kcal_per_mol": 3.06}
{"conformer": "4", "shape": "C1-N2-C4-N5 162°; N2-C4-N5-O6 -76°; C4-N5-O6-H31 92°; C12-C13-C14-O15 -89°; C13-C14-C16-C17 50°; hydrogen bond N5-H···O15 2.13 Å", "energy_above_the_lowest_kcal_per_mol": 4.55}
{"conformer": "5", "shape": "C1-N2-C4-N5 161°; N2-C4-N5-O6 -34°; C4-N5-O6-H31 22°; C12-C13-C14-O15 101°; C13-C14-C16-C17 44°; hydrogen bond O6-H···N2 1.88 Å", "energy_above_the_lowest_kcal_per_mol": 5.99}

**CN(C)[C@@]1(NO)CC[C@@H]2CC[C@@H]2[C@H]1C(=O)[C@H]1CC[C@@H](C#N)CC1**

{"conformer": "1", "shape": "C1-N2-C4-N5 29°; N2-C4-N5-O6 75°; C4-N5-O6-H31 -125°; C12-C13-C14-O15 70°; C13-C14-C16-C17 163°; N2 on C4 equatorial; N5 on C4 axial; C10 on C9 equatorial; C11 on C12 axial; C14 on C13 axial; C14 on C16 axial; C20 on C19 equatorial", "energy_above_the_lowest_kcal_per_mol": 0.00}
{"conformer": "2", "shape": "C1-N2-C4-N5 59°; N2-C4-N5-O6 -64°; C4-N5-O6-H31 -124°; C12-C13-C14-O15 -118°; C13-C14-C16-C17 118°", "energy_above_the_lowest_kcal_per_mol": 0.79}
{"conformer": "3", "shape": "C1-N2-C4-N5 36°; N2-C4-N5-O6 55°; C4-N5-O6-H31 123°; C12-C13-C14-O15 47°; C13-C14-C16-C17 80°", "energy_above_the_lowest_kcal_per_mol": 2.42}
{"conformer": "4", "shape": "C1-N2-C4-N5 -151°; N2-C4-N5-O6 -56°; C4-N5-O6-H31 -125°; C12-C13-C14-O15 40°; C13-C14-C16-C17 27°", "energy_above_the_lowest_kcal_per_mol": 3.08}
{"conformer": "5", "shape": "C1-N2-C4-N5 -160°; N2-C4-N5-O6 -70°; C4-N5-O6-H31 121°; C12-C13-C14-O15 31°; C13-C14-C16-C17 78°", "energy_above_the_lowest_kcal_per_mol": 5.03}

**CN(C)[C@@]1(NS(=O)(=O)[C@@H]2CC[C@@H]2C#Cc2nnno2)CNCS1**

{"conformer": "1", "shape": "C1-N2-C4-N5 65°; N2-C4-N5-S6 -172°; C4-N5-S6-O7 -155°; N5-S6-C9-C10 154°", "energy_above_the_lowest_kcal_per_mol": 0.00}
{"conformer": "2", "shape": "C1-N2-C4-N5 64°; N2-C4-N5-S6 -171°; C4-N5-S6-O7 -161°; N5-S6-C9-C10 155°; hydrogen bond N21-H···O8 2.00 Å", "energy_above_the_lowest_kcal_per_mol": 0.42}
{"conformer": "3", "shape": "C1-N2-C4-N5 -54°; N2-C4-N5-S6 -170°; C4-N5-S6-O7 -171°; N5-S6-C9-C10 150°", "energy_above_the_lowest_kcal_per_mol": 2.64}
{"conformer": "4", "shape": "C1-N2-C4-N5 66°; N2-C4-N5-S6 82°; C4-N5-S6-O7 -36°; N5-S6-C9-C10 43°", "energy_above_the_lowest_kcal_per_mol": 2.74}
{"conformer": "5", "shape": "C1-N2-C4-N5 64°; N2-C4-N5-S6 100°; C4-N5-S6-O7 160°; N5-S6-C9-C10 53°", "energy_above_the_lowest_kcal_per_mol": 3.16}

**CN(C)[C@@]1(NS(=O)(=O)[C@@H]2CC[C@H]2C#Cc2nnno2)CNCS1**

{"conformer": "1", "shape": "C1-N2-C4-N5 -168°; N2-C4-N5-S6 63°; C4-N5-S6-O7 176°; N5-S6-C9-C10 -166°", "energy_above_the_lowest_kcal_per_mol": 0.00}
{"conformer": "2", "shape": "C1-N2-C4-N5 -168°; N2-C4-N5-S6 62°; C4-N5-S6-O7 177°; N5-S6-C9-C10 -166°", "energy_above_the_lowest_kcal_per_mol": 0.94}
{"conformer": "3", "shape": "C1-N2-C4-N5 69°; N2-C4-N5-S6 56°; C4-N5-S6-O7 37°; N5-S6-C9-C10 -72°", "energy_above_the_lowest_kcal_per_mol": 1.11}
{"conformer": "4", "shape": "C1-N2-C4-N5 166°; N2-C4-N5-S6 -177°; C4-N5-S6-O7 -34°; N5-S6-C9-C10 163°; hydrogen bond N21-H···O7 2.17 Å", "energy_above_the_lowest_kcal_per_mol": 1.30}
{"conformer": "5", "shape": "C1-N2-C4-N5 -168°; N2-C4-N5-S6 47°; C4-N5-S6-O7 -105°; N5-S6-C9-C10 165°", "energy_above_the_lowest_kcal_per_mol": 1.80}

**CN(C)[C@@]1(NS(=O)(=O)[C@H]2CC[C@@H]2C#Cc2nnno2)CNCS1**

{"conformer": "1", "shape": "C1-N2-C4-N5 -168°; N2-C4-N5-S6 68°; C4-N5-S6-O7 24°; N5-S6-C9-C10 -170°", "energy_above_the_lowest_kcal_per_mol": 0.00}
{"conformer": "2", "shape": "C1-N2-C4-N5 66°; N2-C4-N5-S6 44°; C4-N5-S6-O7 -96°; N5-S6-C9-C10 -171°", "energy_above_the_lowest_kcal_per_mol": 0.64}
{"conformer": "3", "shape": "C1-N2-C4-N5 -170°; N2-C4-N5-S6 -173°; C4-N5-S6-O7 -153°; N5-S6-C9-C10 68°", "energy_above_the_lowest_kcal_per_mol": 0.69}
{"conformer": "4", "shape": "C1-N2-C4-N5 -164°; N2-C4-N5-S6 -149°; C4-N5-S6-O7 -167°; N5-S6-C9-C10 71°; hydrogen bond N21-H···O8 2.12 Å", "energy_above_the_lowest_kcal_per_mol": 2.00}
{"conformer": "5", "shape": "C1-N2-C4-N5 -160°; N2-C4-N5-S6 62°; C4-N5-S6-O7 20°; N5-S6-C9-C10 -176°", "energy_above_the_lowest_kcal_per_mol": 2.29}